Enthalpies of isomers of C9H14N2O3S3 (calculated, isolated molecules, 298.15 K, machine-learned potential, ±1.1 kJ/mol):

isomer	ΔH relative to the lowest isomer listed (kJ/mol)
OCCCO[C@H]1C[C@@H](SCc2nnsc2S)O1	0.9
OCCCO[C@H]1C[C@H](SCc2nnsc2S)O1	0.0